## Calculated isomers (isolated molecules, 298.15 K, from a machine-learned potential, ±0.019 eV)

### C7H8O

isomer                 enthalpy above the lowest of these (eV)
C#CC[C@@H]1C[C@H]1C=O  0.000
C#C/C=C\C=C\OC         0.292

### C5H5NO5

isomer                                enthalpy above the lowest of these (eV)
NC(=O)C(=O)CC(=O)C(=O)O               0.000
O=C[C@@H]1C[C@@H]([N+](=O)[O-])OC1=O  3.453
CC(=O)C(=O)CC(=O)[N+](=O)[O-]         3.906
O=CC(=O)CCC(=O)[N+](=O)[O-]           4.182
O=C(CC(=O)[N+](=O)[O-])[C@@H]1CO1     5.073